Conformers, computed (isolated molecules, atoms numbered as in the SMILES, hydrogens last, ±0.004 eV)

CP(C)c1ccnc(Cl)n1:

| conformer | shape | ΔE (eV) |
| --- | --- | --- |
| 1 | C1-P2-C4-C5 -130° | 0.000 |
| 2 | C1-P2-C4-C5 -50° | 0.139 |

CP(C)c1ccnc(O)n1:

| conformer | shape | ΔE (eV) |
| --- | --- | --- |
| 1 | C1-P2-C4-C5 -130°; N7-C8-O9-H19 0° | 0.000 |
| 2 | C1-P2-C4-C5 -130°; N7-C8-O9-H19 180° | 0.017 |
| 3 | C1-P2-C4-C5 -50°; N7-C8-O9-H19 180° | 0.122 |
| 4 | C1-P2-C4-C5 -50°; N7-C8-O9-H19 0° | 0.139 |

CP(C)c1nccc(-c2ccncc2)n1:

| conformer | shape | ΔE (eV) |
| --- | --- | --- |
| 1 | C1-P2-C4-N5 -44°; C7-C8-C9-C10 157° | 0.000 |
| 2 | C1-P2-C4-N5 -45°; C7-C8-C9-C10 -164° | 0.001 |
| 3 | C1-P2-C4-N5 -143°; C7-C8-C9-C10 -176° | 0.005 |

CP(C)c1nccc(F)n1:

| conformer | shape | ΔE (eV) |
| --- | --- | --- |
| 1 | C1-P2-C4-N5 -41° | 0.000 |
| 2 | C1-P2-C4-N5 -131° | 0.113 |

CP(C)c1ncccn1:

| conformer | shape | ΔE (eV) |
| --- | --- | --- |
| 1 | C1-P2-C4-N5 41° | 0.000 |
| 2 | C1-P2-C4-N5 -50° | 0.109 |

CS(=O)(=O)c1ccnc(B(O)O)n1:

| conformer | shape | ΔE (eV) |
| --- | --- | --- |
| 1 | C1-S2-C5-C6 -130°; N8-C9-B10-O11 3°; C9-B10-O11-H19 -1°; C9-B10-O12-H20 2° | 0.000 |
| 2 | C1-S2-C5-C6 -148°; N8-C9-B10-O11 -2°; C9-B10-O11-H19 0°; C9-B10-O12-H20 180°; hydrogen bond O11-H···N8 2.26 Å | 0.032 |
| 3 | C1-S2-C5-C6 -127°; N8-C9-B10-O11 6°; C9-B10-O11-H19 -179°; C9-B10-O12-H20 1°; hydrogen bond O12-H···N13 2.27 Å | 0.079 |